# Computed vibrations (isolated molecules, harmonic)

## O=C(O)c1[nH]nc(F)c1NCSc1nnno1, C6H5FN6O3S

Frequencies (harmonic, cm-1): 16, 24, 63, 69, 96, 109, 114, 167, 238, 253, 262, 318, 357, 375, 383, 407, 467, 496, 514, 565, 599, 620, 644, 657, 664, 670, 703, 716, 730, 775, 787, 793, 958, 987, 1025, 1042, 1065, 1142, 1158, 1220, 1264, 1289, 1297, 1307, 1332, 1372, 1440, 1445, 1468, 1476, 1520, 1534, 1599, 1650, 1800, 3109, 3178, 3556, 3674, 3774
Zero-point energy: 366.8 kJ/mol
Entropy at 298.15 K (vibrations below 60 cm^-1 counted as 60): 517.0 J/(mol K)
Rotational constants (GHz): 0.605, 0.336, 0.245

## O=C(O)c1[nH]ncc1NS(=O)(=O)[C@H]1CCC[C@H]2CO[C@H]21, C11H15N3O5S

Frequencies (harmonic, cm-1): 29, 42, 64, 71, 101, 114, 143, 160, 170, 189, 209, 258, 273, 275, 287, 319, 337, 391, 414, 441, 468, 501, 502, 505, 557, 572, 583, 639, 664, 699, 704, 712, 730, 787, 797, 805, 819, 864, 873, 881, 899, 901, 945, 961, 969, 1010, 1022, 1042, 1071, 1092, 1104, 1127, 1149, 1163, 1167, 1179, 1192, 1199, 1205, 1249, 1262, 1274, 1279, 1296, 1321, 1323, 1347, 1349, 1366, 1368, 1384, 1390, 1400, 1406, 1414, 1460, 1484, 1494, 1500, 1511, 1534, 1544, 1628, 1784, 3026, 3042, 3047, 3048, 3059, 3073, 3075, 3094, 3098, 3105, 3109, 3298, 3450, 3678, 3778
Zero-point energy: 727.9 kJ/mol
Entropy at 298.15 K (vibrations below 60 cm^-1 counted as 60): 558.6 J/(mol K)
Rotational constants (GHz): 0.447, 0.311, 0.237

## O=C(O)c1[nH]ncc1NS(=O)(=O)[C@H]1CCC[C@H]2CO[C@@H]21, C11H15N3O5S

Frequencies (harmonic, cm-1): 20, 27, 42, 93, 105, 109, 125, 175, 180, 204, 212, 251, 257, 279, 290, 336, 346, 365, 408, 445, 446, 478, 510, 515, 538, 557, 579, 582, 649, 666, 673, 695, 703, 783, 798, 822, 832, 862, 879, 884, 891, 920, 942, 963, 972, 986, 1027, 1060, 1079, 1097, 1119, 1137, 1143, 1168, 1174, 1193, 1194, 1204, 1223, 1243, 1256, 1269, 1284, 1287, 1311, 1326, 1336, 1349, 1351, 1372, 1377, 1388, 1414, 1426, 1443, 1459, 1482, 1494, 1499, 1509, 1524, 1551, 1640, 1778, 2999, 3032, 3034, 3040, 3046, 3051, 3076, 3089, 3099, 3112, 3132, 3292, 3517, 3678, 3779
Zero-point energy: 727.1 kJ/mol
Entropy at 298.15 K (vibrations below 60 cm^-1 counted as 60): 558.8 J/(mol K)
Rotational constants (GHz): 0.473, 0.264, 0.223

## O=C(O)c1[nH]ncc1NS(=O)(=O)[C@H]1CCC[C@@H]2CO[C@H]21, C11H15N3O5S

Frequencies (harmonic, cm-1): 20, 38, 43, 90, 115, 120, 144, 167, 175, 206, 211, 250, 266, 282, 300, 341, 349, 372, 400, 436, 453, 492, 507, 520, 554, 561, 592, 633, 666, 668, 695, 702, 709, 740, 786, 804, 826, 832, 862, 882, 893, 914, 935, 960, 970, 996, 1036, 1057, 1072, 1094, 1104, 1127, 1144, 1159, 1183, 1189, 1195, 1201, 1241, 1251, 1257, 1280, 1282, 1290, 1307, 1336, 1349, 1350, 1358, 1370, 1380, 1389, 1414, 1424, 1452, 1457, 1481, 1490, 1496, 1508, 1522, 1548, 1639, 1792, 2956, 3032, 3036, 3038, 3055, 3075, 3088, 3096, 3100, 3110, 3138, 3283, 3501, 3675, 3780
Zero-point energy: 727.7 kJ/mol
Entropy at 298.15 K (vibrations below 60 cm^-1 counted as 60): 555.4 J/(mol K)
Rotational constants (GHz): 0.532, 0.265, 0.212

## O=C(O)c1[nH]nnc1CCNO, C5H8N4O3

Frequencies (harmonic, cm-1): 38, 70, 94, 127, 156, 192, 213, 305, 340, 396, 420, 519, 531, 556, 582, 629, 673, 708, 724, 759, 795, 818, 920, 931, 1017, 1051, 1065, 1113, 1130, 1136, 1196, 1227, 1247, 1269, 1308, 1338, 1366, 1386, 1429, 1429, 1486, 1492, 1518, 1528, 1625, 1799, 3012, 3075, 3086, 3138, 3514, 3644, 3726, 3769
Zero-point energy: 404.4 kJ/mol
Entropy at 298.15 K (vibrations below 60 cm^-1 counted as 60): 433.8 J/(mol K)
Rotational constants (GHz): 1.545, 0.697, 0.530

## O=C(O)c1c(C#COC(F)(F)F)ncc2ccccc12, C13H6F3NO3

Frequencies (harmonic, cm-1): 12, 27, 30, 57, 62, 97, 112, 170, 179, 190, 272, 292, 314, 366, 372, 386, 421, 446, 454, 488, 512, 535, 540, 561, 611, 616, 622, 633, 683, 706, 713, 726, 766, 776, 821, 868, 882, 885, 930, 957, 986, 1009, 1031, 1044, 1118, 1158, 1178, 1192, 1218, 1246, 1257, 1284, 1322, 1327, 1333, 1388, 1414, 1426, 1466, 1484, 1536, 1606, 1622, 1666, 1795, 2367, 3152, 3182, 3193, 3209, 3228, 3755
Zero-point energy: 444.3 kJ/mol
Entropy at 298.15 K (vibrations below 60 cm^-1 counted as 60): 547.5 J/(mol K)
Rotational constants (GHz): 0.930, 0.163, 0.144